Calculated proton affinities of c1ccc(Cc2ccc3cccnc3c2)cc1 (gas phase, 298.15 K, machine-learned potential, ±3 kJ/mol)

ion formed	atom	proton affinity (kJ/mol)
c1ccc(Cc2ccc3ccc[nH+]c3c2)cc1	N	971